**Calculated bond lengths and angles (gas phase, atoms numbered as in the SMILES, hydrogens last)**

CSc1scnc1[N+](=O)[O-]

bond: length (Å)
- C1-S2: 1.807
- S2-C3: 1.746
- C3:S4: 1.721
- S4:C5: 1.714
- C5:N6: 1.304
- N6:C7: 1.354
- C7-N8: 1.457
- N8=O9: 1.217
- N8-O10: 1.225
- C7:C3: 1.373

angle: value (degrees)
- C1-S2-C3: 100.6
- S2-C3-S4: 120.6
- S2-C3-C7: 132.3
- S4-C3-C7: 106.9
- C3-S4-C5: 90.2
- S4-C5-N6: 115.4
- C5-N6-C7: 109.1
- N6-C7-N8: 117.6
- N6-C7-C3: 118.4
- N8-C7-C3: 124.0
- C7-N8-O9: 117.3
- C7-N8-O10: 116.8
- O9-N8-O10: 125.9

CSc1snnc1C

bond: length (Å)
- C1-S2: 1.800
- S2-C3: 1.734
- C3:S4: 1.697
- S4:N5: 1.688
- N5:N6: 1.287
- N6:C7: 1.362
- C7-C8: 1.490
- C7:C3: 1.381

angle: value (degrees)
- C1-S2-C3: 100.9
- S2-C3-S4: 127.9
- S2-C3-C7: 124.4
- S4-C3-C7: 107.7
- C3-S4-N5: 93.0
- S4-N5-N6: 111.0
- N5-N6-C7: 115.1
- N6-C7-C8: 120.8
- N6-C7-C3: 113.3
- C8-C7-C3: 125.9

CSc1snnc1NS(=O)(=O)c1nn[nH]n1

bond: length (Å)
- C1-S2: 1.810
- S2-C3: 1.745
- C3:S4: 1.696
- S4:N5: 1.672
- N5:N6: 1.291
- N6:C7: 1.364
- C7-N8: 1.410
- N8-S9: 1.649
- S9=O10: 1.416
- S9=O11: 1.417
- S9-C12: 1.764
- C12:N13: 1.352
- N13:N14: 1.307
- N14:N15: 1.322
- N15:N16: 1.317
- C7:C3: 1.378
- N16:C12: 1.325

angle: value (degrees)
- C1-S2-C3: 100.0
- S2-C3-S4: 124.7
- S2-C3-C7: 129.2
- S4-C3-C7: 106.0
- C3-S4-N5: 94.1
- S4-N5-N6: 111.3
- N5-N6-C7: 113.5
- N6-C7-N8: 118.6
- N6-C7-C3: 115.1
- N8-C7-C3: 126.3
- C7-N8-S9: 117.5
- N8-S9-O10: 108.1
- N8-S9-O11: 106.0
- N8-S9-C12: 103.0

CSc1snnc1S(=O)(=O)N/C(=N/c1nnc(C(=O)O)[nH]1)C(=O)O

bond: length (Å)
- C1-S2: 1.811
- S2-C3: 1.751
- C3:S4: 1.695
- S4:N5: 1.677
- N5:N6: 1.290
- N6:C7: 1.362
- C7-S8: 1.764
- S8=O9: 1.412
- S8=O10: 1.423
- S8-N11: 1.658
- N11-C12: 1.367
- C12=N13: 1.280
- N13-C14: 1.358
- C14:N15: 1.321
- N15:N16: 1.364
- N16:C17: 1.310
- C17-C18: 1.480
- C18=O19: 1.198
- C18-O20: 1.333
- C17:N21: 1.353
- C12-C22: 1.546
- C22=O23: 1.206
- C22-O24: 1.304
- C7:C3: 1.380
- N21:C14: 1.356

angle: value (degrees)
- C1-S2-C3: 100.4
- S2-C3-S4: 122.7
- S2-C3-C7: 131.0
- S4-C3-C7: 106.1
- C3-S4-N5: 93.8
- S4-N5-N6: 111.6
- N5-N6-C7: 113.2
- N6-C7-S8: 119.4
- N6-C7-C3: 115.3
- S8-C7-C3: 125.3
- C7-S8-O9: 108.2
- C7-S8-O10: 108.8
- C7-S8-N11: 102.3
- O9-S8-O10: 122.1

CSc1snnc1S(=O)(=O)N/C(=N\c1nnc(C(=O)O)[nH]1)C(=O)O

bond: length (Å)
- C1-S2: 1.810
- S2-C3: 1.749
- C3:S4: 1.697
- S4:N5: 1.670
- N5:N6: 1.292
- N6:C7: 1.358
- C7-S8: 1.759
- S8=O9: 1.419
- S8=O10: 1.418
- S8-N11: 1.670
- N11-C12: 1.354
- C12=N13: 1.294
- N13-C14: 1.372
- C14:N15: 1.324
- N15:N16: 1.367
- N16:C17: 1.311
- C17-C18: 1.473
- C18=O19: 1.206
- C18-O20: 1.329
- C17:N21: 1.358
- C12-C22: 1.521
- C22=O23: 1.198
- C22-O24: 1.325
- C7:C3: 1.377
- N21:C14: 1.353

angle: value (degrees)
- C1-S2-C3: 100.1
- S2-C3-S4: 122.2
- S2-C3-C7: 132.3
- S4-C3-C7: 105.4
- C3-S4-N5: 94.2
- S4-N5-N6: 111.3
- N5-N6-C7: 113.2
- N6-C7-S8: 117.5
- N6-C7-C3: 115.8
- S8-C7-C3: 126.6
- C7-S8-O9: 108.1
- C7-S8-O10: 109.9
- C7-S8-N11: 103.1
- O9-S8-O10: 121.5

C[Si@@]([C@H](F)Cl)([C@@H]1CCCc2nn[nH]c21)[C@@H](O)[N+](=O)[O-]

bond: length (Å)
- C1-Si2: 1.848
- Si2-C3: 1.904
- C3-F4: 1.379
- C3-Cl5: 1.785
- Si2-C6: 1.878
- C6-C7: 1.549
- C7-C8: 1.531
- C8-C9: 1.531
- C9-C10: 1.488
- C10:N11: 1.361
- N11:N12: 1.304
- N12:N13: 1.345
- N13:C14: 1.353
- Si2-C15: 1.922
- C15-O16: 1.391
- C15-N17: 1.514
- N17=O18: 1.222
- N17-O19: 1.216
- C14-C6: 1.493
- C14:C10: 1.371

angle: value (degrees)
- C1-Si2-C3: 109.1
- C1-Si2-C6: 113.9
- C1-Si2-C15: 111.5
- C3-Si2-C6: 109.2
- C3-Si2-C15: 102.4
- C6-Si2-C15: 110.0
- Si2-C3-F4: 109.4
- Si2-C3-Cl5: 108.9
- F4-C3-Cl5: 108.6
- Si2-C6-C7: 110.3
- Si2-C6-C14: 114.1
- C7-C6-C14: 107.2
- C6-C7-C8: 112.1
- C7-C8-C9: 111.8